Computed electron affinities of radicals (gas phase, 298.15 K, ±0.5 kcal/mol):

| radical | anion | electron affinity (kcal/mol) |
| --- | --- | --- |
| C=CCC([NH])CCO | C=CCC([NH-])CCO | 38.4 |
| C=CCC(N)CC[O] | C=CCC(N)CC[O-] | 50.6 |
| C=CCC([NH])CCc1ccccc1 | C=CCC([NH-])CCc1ccccc1 | 28.1 |
| C=CCC([NH])CN | C=CCC([NH-])CN | 26.0 |
| C=CCC(N)C[NH] | C=CCC(N)C[NH-] | 24.1 |
| C=CCC([NH])C[N+](=O)[O-] | C=CCC([NH-])C[N+](=O)[O-] | 41.1 |
| [CH2]C(=O)CC(N)CBr | [CH2-]C(=O)CC(N)CBr | 53.0 |
| CC(=O)[CH]C(N)CBr | CC(=O)[CH-]C(N)CBr | 52.6 |
| [CH2]C(=O)CC(N)CC#N | [CH2-]C(=O)CC(N)CC#N | 55.1 |
| CC(=O)[CH]C(N)CC#N | CC(=O)[CH-]C(N)CC#N | 56.1 |
| CC(=O)CC([NH])CC#N | CC(=O)CC([NH-])CC#N | 41.8 |
| CC(=O)CC(N)[CH]C#N | CC(=O)CC(N)[CH-]C#N | 39.9 |